Calculated electron affinities of radicals (isolated molecules, 298.15 K, machine-learned potential, ±0.4 kcal/mol)

radical	anion	electron affinity (kcal/mol)
C#CC=CCC[NH]	C#CC=CCC[NH-]	22.4
[C]#CC=CCCN	[C-]#CC=CCCN	74.3